Computed electron affinities of radicals (isolated molecules, 298.15 K, ±2 kJ/mol):

radical	anion	electron affinity (kJ/mol)
CCCOC(=O)[N]CSC	CCCOC(=O)[N-]CSC	283.1